Computed reaction thermochemistry (isolated molecules, 298.15 K, ±0.7 kcal/mol):

reaction: ΔH (kcal/mol)
CC(F)(F)F + O=C(C=CCO)c1ccncc1 -> O=C(C=CC(O)C(F)(F)F)c1ccncc1 + C (methane): -0.4
N#CC(O)(C=CC(O)C(F)(F)F)c1ccncc1 -> O=C(C=CC(O)C(F)(F)F)c1ccncc1 + C#N (hydrogen cyanide): 7.0
N (ammonia) + Nc1ncc(C(=O)O)cn1 -> NC(=O)c1cnc(N)nc1 + O (water): 0.6
NC(=O)c1cnc(N)nc1[N+](=O)[O-] + O (water) -> NC(=O)c1cnc(N)nc1 + O[N+](=O)[O-] (nitric acid): 25.0
ClC1COCc2cnoc21 + Cl (hydrogen chloride) -> c1noc2c1COCC2 + ClCl (chlorine): 26.6
Clc1noc2c1COCC2 + Cl (hydrogen chloride) -> c1noc2c1COCC2 + ClCl (chlorine): 27.0